Bond lengths and angles, computed (gas phase, atoms numbered as in the SMILES, hydrogens last):

COc1ccc(C(=N)CCl)cc1

bond,length (Å)
C1-O2,1.415
O2-C3,1.355
C3:C4,1.400
C4:C5,1.378
C5:C6,1.403
C6-C7,1.483
C7=N8,1.272
C7-C9,1.517
C9-Cl10,1.773
C6:C11,1.391
C11:C12,1.395
C12:C3,1.390

angle,value (degrees)
C1-O2-C3,117.1
O2-C3-C4,115.7
O2-C3-C12,124.5
C4-C3-C12,119.8
C3-C4-C5,120.2
C4-C5-C6,120.9
C5-C6-C7,119.2
C5-C6-C11,118.2
C7-C6-C11,122.6
C6-C7-N8,119.6
C6-C7-C9,115.5
N8-C7-C9,124.9
C7-C9-Cl10,113.4
C6-C11-C12,121.5

COc1ccc(C(=N)COC(C)=O)cc1

bond,length (Å)
C1-O2,1.416
O2-C3,1.355
C3:C4,1.391
C4:C5,1.393
C5:C6,1.392
C6-C7,1.482
C7=N8,1.278
C7-C9,1.506
C9-O10,1.435
O10-C11,1.347
C11-C12,1.498
C11=O13,1.204
C6:C14,1.401
C14:C15,1.380
C15:C3,1.398

angle,value (degrees)
C1-O2-C3,117.0
O2-C3-C4,124.5
O2-C3-C15,115.7
C4-C3-C15,119.8
C3-C4-C5,119.5
C4-C5-C6,121.3
C5-C6-C7,121.4
C5-C6-C14,118.3
C7-C6-C14,120.4
C6-C7-N8,125.3
C6-C7-C9,118.2
N8-C7-C9,116.5
C7-C9-O10,109.6
C9-O10-C11,117.6

COc1ccc(CC(=N)CC(C)=O)cc1

bond,length (Å)
C1-O2,1.414
O2-C3,1.359
C3:C4,1.392
C4:C5,1.395
C5:C6,1.389
C6-C7,1.499
C7-C8,1.516
C8=N9,1.272
C8-C10,1.512
C10-C11,1.522
C11-C12,1.502
C11=O13,1.212
C6:C14,1.398
C14:C15,1.384
C15:C3,1.396

angle,value (degrees)
C1-O2-C3,116.9
O2-C3-C4,124.5
O2-C3-C15,115.7
C4-C3-C15,119.7
C3-C4-C5,119.4
C4-C5-C6,121.6
C5-C6-C7,121.0
C5-C6-C14,118.0
C7-C6-C14,120.9
C6-C7-C8,114.1
C7-C8-N9,126.6
C7-C8-C10,114.9
N9-C8-C10,118.4
C8-C10-C11,107.0

COc1ccc(CC(=N)CF)cc1

bond,length (Å)
C1-O2,1.414
O2-C3,1.359
C3:C4,1.390
C4:C5,1.397
C5:C6,1.387
C6-C7,1.510
C7-C8,1.505
C8=N9,1.270
C8-C10,1.507
C10-F11,1.380
C6:C12,1.400
C12:C13,1.382
C13:C3,1.398

angle,value (degrees)
C1-O2-C3,116.8
O2-C3-C4,124.5
O2-C3-C13,115.8
C4-C3-C13,119.7
C3-C4-C5,119.3
C4-C5-C6,121.6
C5-C6-C7,121.7
C5-C6-C12,118.2
C7-C6-C12,120.1
C6-C7-C8,111.8
C7-C8-N9,120.6
C7-C8-C10,115.2
N9-C8-C10,124.1
C8-C10-F11,110.9

COc1ccc(CC(=N)OC(C)=O)cc1

bond,length (Å)
C1-O2,1.414
O2-C3,1.359
C3:C4,1.390
C4:C5,1.397
C5:C6,1.387
C6-C7,1.507
C7-C8,1.503
C8=N9,1.259
C8-O10,1.400
O10-C11,1.363
C11-C12,1.495
C11=O13,1.199
C6:C14,1.399
C14:C15,1.382
C15:C3,1.398

angle,value (degrees)
C1-O2-C3,116.8
O2-C3-C4,124.6
O2-C3-C15,115.7
C4-C3-C15,119.7
C3-C4-C5,119.4
C4-C5-C6,121.5
C5-C6-C7,121.4
C5-C6-C14,118.2
C7-C6-C14,120.3
C6-C7-C8,112.4
C7-C8-N9,123.0
C7-C8-O10,116.5
N9-C8-O10,120.2
C8-O10-C11,118.9

COc1ccc(CC(=N)SC)cc1

bond,length (Å)
C1-O2,1.414
O2-C3,1.358
C3:C4,1.397
C4:C5,1.383
C5:C6,1.399
C6-C7,1.500
C7-C8,1.522
C8=N9,1.271
C8-S10,1.759
S10-C11,1.796
C6:C12,1.389
C12:C13,1.395
C13:C3,1.391

angle,value (degrees)
C1-O2-C3,116.9
O2-C3-C4,115.8
O2-C3-C13,124.5
C4-C3-C13,119.7
C3-C4-C5,120.0
C4-C5-C6,121.2
C5-C6-C7,120.9
C5-C6-C12,118.1
C7-C6-C12,121.0
C6-C7-C8,113.4
C7-C8-N9,127.2
C7-C8-S10,112.1
N9-C8-S10,120.7
C8-S10-C11,100.2